## Interaction energies, computed (isolated molecules, molecules kept rigid in the shapes that they have in contact, zero with the same shapes far apart, machine-learned potential, ±0.004 eV)

### CC[C@@H](C)CF and hydrogen sulfide, S, C···S

distance (Å): energy (eV)
- 3.58: -0.078
- 3.78: -0.124
- 3.98: -0.135
- 4.18: -0.128
- 4.38: -0.114
- 4.68: -0.089
- 4.98: -0.068
- 5.48: -0.043
- 5.98: -0.028
- 6.98: -0.013
- 7.98: -0.007
- 9.98: -0.003

### C=CC1=CC1 and furan, c1ccoc1, C···C

- 3.25: -0.053
- 3.45: -0.098
- 3.65: -0.109
- 3.85: -0.103
- 4.05: -0.092
- 4.35: -0.072
- 4.65: -0.055
- 5.15: -0.034
- 5.65: -0.021
- 6.65: -0.009
- 7.65: -0.004
- 9.65: -0.001

### CNC(=O)CF and dimethyl ether, COC, H···O

- 1.54: -0.087
- 1.74: -0.271
- 1.94: -0.311
- 2.14: -0.290
- 2.34: -0.250
- 2.64: -0.187
- 2.94: -0.136
- 3.44: -0.081
- 3.94: -0.050
- 4.94: -0.023
- 5.94: -0.012
- 7.94: -0.005